## Conformers (calculated, gas phase, atoms numbered as in the SMILES, hydrogens last, from a machine-learned potential, ±0.1 kcal/mol)

### Cc1ccc([P@H]CP(C)C)cc1

conformer	shape	ΔE (kcal/mol)
1	C4-C5-P6-C7 91°; C5-P6-C7-P8 -48°; P6-C7-P8-C9 -169°	0.00
2	C4-C5-P6-C7 -107°; C5-P6-C7-P8 -167°; P6-C7-P8-C9 -72°	0.90
3	C4-C5-P6-C7 91°; C5-P6-C7-P8 -64°; P6-C7-P8-C9 -81°	1.05
4	C4-C5-P6-C7 -92°; C5-P6-C7-P8 84°; P6-C7-P8-C9 177°	1.05
5	C4-C5-P6-C7 -103°; C5-P6-C7-P8 -170°; P6-C7-P8-C9 179°	1.27

### Cc1ccc([P@H]Cc2cccs2)cc1

conformer	shape	ΔE (kcal/mol)
1	C4-C5-P6-C7 -94°; C5-P6-C7-C8 -46°; P6-C7-C8-C9 95°	0.00
2	C4-C5-P6-C7 -90°; C5-P6-C7-C8 -44°; P6-C7-C8-C9 -79°	0.40
3	C4-C5-P6-C7 -101°; C5-P6-C7-C8 68°; P6-C7-C8-C9 -95°	0.86
4	C4-C5-P6-C7 79°; C5-P6-C7-C8 67°; P6-C7-C8-C9 -100°	0.87
5	C4-C5-P6-C7 -103°; C5-P6-C7-C8 69°; P6-C7-C8-C9 -95°	0.89

### ClCC[P@H]Br

conformer	shape	ΔE (kcal/mol)
1	Cl1-C2-C3-P4 -180°; C2-C3-P4-Br5 57°	0.00
2	Cl1-C2-C3-P4 65°; C2-C3-P4-Br5 52°	0.02
3	Cl1-C2-C3-P4 -177°; C2-C3-P4-Br5 -76°	0.72
4	Cl1-C2-C3-P4 -60°; C2-C3-P4-Br5 -71°	0.84
5	Cl1-C2-C3-P4 -62°; C2-C3-P4-Br5 -177°	1.15

### ClCC[P@H]Oc1ccccc1

conformer	shape	ΔE (kcal/mol)
1	Cl1-C2-C3-P4 -180°; C2-C3-P4-O5 51°; C3-P4-O5-C6 170°; P4-O5-C6-C7 28°	0.00
2	Cl1-C2-C3-P4 -179°; C2-C3-P4-O5 47°; C3-P4-O5-C6 99°; P4-O5-C6-C7 160°	0.16
3	Cl1-C2-C3-P4 -179°; C2-C3-P4-O5 46°; C3-P4-O5-C6 108°; P4-O5-C6-C7 155°	0.20
4	Cl1-C2-C3-P4 69°; C2-C3-P4-O5 48°; C3-P4-O5-C6 174°; P4-O5-C6-C7 25°	0.57
5	Cl1-C2-C3-P4 71°; C2-C3-P4-O5 49°; C3-P4-O5-C6 89°; P4-O5-C6-C7 -168°	0.88

### ClC[P@H]c1ccccc1

conformer	shape	ΔE (kcal/mol)
1	Cl1-C2-P3-C4 169°; C2-P3-C4-C5 -76°	0.00
2	Cl1-C2-P3-C4 -75°; C2-P3-C4-C5 -77°	0.13

### Cl[P@H]CC1CCC1

conformer	shape	ΔE (kcal/mol)
1	Cl1-P2-C3-C4 -52°; P2-C3-C4-C5 -65°	0.00
2	Cl1-P2-C3-C4 75°; P2-C3-C4-C5 168°	0.57
3	Cl1-P2-C3-C4 -169°; P2-C3-C4-C5 176°	0.86
4	Cl1-P2-C3-C4 81°; P2-C3-C4-C5 -75°	0.94
5	Cl1-P2-C3-C4 -170°; P2-C3-C4-C5 -172°	1.09